# Proton affinities of N#Cc1cccc(F)n1, calculated (gas phase, 298.15 K, ±0.02 eV)

ion formed          atom  proton affinity (eV)
N#Cc1cccc(F)[nH+]1  N     8.594
[NH+]#Cc1cccc(F)n1  N     8.122